**Bond dissociation enthalpy by substituent (computed, gas phase, 298.15 K, ±3 kJ/mol)**

substituent: molecule; product; bond dissociation enthalpy (kJ/mol)
ethyl: CCc1ncccc1C(C)C; CCc1ncc[c]c1C(C)C + [H]; 463
cyclopropyl: CC(C)c1cccnc1C1CC1; CC(C)c1[c]ccnc1C1CC1 + [H]; 463
vinyl: C=Cc1ncccc1C(C)C; C=Cc1ncc[c]c1C(C)C + [H]; 464
benzyl: CC(C)c1cccnc1Cc1ccccc1; CC(C)c1[c]ccnc1Cc1ccccc1 + [H]; 464
carbamoyl: CC(C)c1cccnc1C(N)=O; CC(C)c1[c]ccnc1C(N)=O + [H]; 465
methylthio: CSc1ncccc1C(C)C; CSc1ncc[c]c1C(C)C + [H]; 465
amino: CC(C)c1cccnc1N; CC(C)c1[c]ccnc1N + [H]; 465
aminomethyl: CC(C)c1cccnc1CN; CC(C)c1[c]ccnc1CN + [H]; 465
formyl: CC(C)c1cccnc1C=O; CC(C)c1[c]ccnc1C=O + [H]; 465
mercapto: CC(C)c1cccnc1S; CC(C)c1[c]ccnc1S + [H]; 465
bromo: CC(C)c1cccnc1Br; CC(C)c1[c]ccnc1Br + [H]; 465
methoxycarbonyl: COC(=O)c1ncccc1C(C)C; COC(=O)c1ncc[c]c1C(C)C + [H]; 466
H: 3-isopropylpyridine, CC(C)c1cccnc1; CC(C)c1[c]ccnc1 + [H]; 466
carboxy: CC(C)c1cccnc1C(=O)O; CC(C)c1[c]ccnc1C(=O)O + [H]; 466
ethynyl: C#Cc1ncccc1C(C)C; C#Cc1ncc[c]c1C(C)C + [H]; 467
methylsulfonyl: CC(C)c1cccnc1S(C)(=O)=O; CC(C)c1[c]ccnc1S(C)(=O)=O + [H]; 467
acetamido: CC(=O)Nc1ncccc1C(C)C; CC(=O)Nc1ncc[c]c1C(C)C + [H]; 467
trifluoromethyl: CC(C)c1cccnc1C(F)(F)F; CC(C)c1[c]ccnc1C(F)(F)F + [H]; 468
cyano: CC(C)c1cccnc1C#N; CC(C)c1[c]ccnc1C#N + [H]; 469
fluoro: CC(C)c1cccnc1F; CC(C)c1[c]ccnc1F + [H]; 470